# Computed electron affinities of radicals (gas phase, 298.15 K, machine-learned potential, ±0.5 kcal/mol)

radical: anion; electron affinity (kcal/mol)
- N#C[CH]Cc1cccc(CO)c1: N#C[CH-]Cc1cccc(CO)c1; 42.7
- N#CCCc1cccc(C[O])c1: N#CCCc1cccc(C[O-])c1; 55.7